Enthalpies of isomers, calculated (isolated molecules, 298.15 K)

**C12H15ClN2O (±0.011 eV)**

isomer	ΔH relative to the lowest isomer listed (eV)
CC(=O)NCN(C)/C=C/c1ccc(Cl)cc1	0.000
CC(=O)NCN(C)/C=C\c1ccc(Cl)cc1	0.184

**C13H11Br (±0.03 eV)**

isomer	ΔH relative to the lowest isomer listed (eV)
Cc1ccc(-c2cccc(Br)c2)cc1	0.000
Brc1ccccc1Cc1ccccc1	0.168
BrC(c1ccccc1)c1ccccc1	0.221

**C7H9NO3 (±0.009 eV)**

isomer	ΔH relative to the lowest isomer listed (eV)
C=C/C=C/OCC(=C)[N+](=O)[O-]	0.000
C=C/C=C\OCC(=C)[N+](=O)[O-]	0.035

**C10H14S (±0.009 eV)**

isomer	ΔH relative to the lowest isomer listed (eV)
C=C/C=C/S[C@H](C=C)CC=C	0.000
C=C/C=C\S[C@H](C=C)CC=C	0.014

**C13H20FN4O3PS (±0.014 eV)**

isomer	ΔH relative to the lowest isomer listed (eV)
Cc1nccnc1N(C(=O)N[C@]1(F)CC[C@H]1S(C)(=O)=O)P(C)C	0.000
Cc1nccnc1N(C(=O)N[C@]1(F)CC[C@@H]1S(C)(=O)=O)P(C)C	0.040

**C16H29NS (±0.012 eV)**

isomer	ΔH relative to the lowest isomer listed (eV)
C1CC[C@H](NC[C@@]23CCCC[C@H]2CCCC3)SC1	0.000
C1CC[C@H](NC[C@@]23CCCC[C@@H]2CCCC3)SC1	0.071

**C10H12O2 (±0.01 eV)**

isomer	ΔH relative to the lowest isomer listed (eV)
C#C[C@H](C=C)OC/C=C/C(C)=O	0.000
C#C[C@H](C=C)OC/C=C\C(C)=O	0.042

**C19H29NO2S (±0.014 eV)**

isomer	ΔH relative to the lowest isomer listed (eV)
OCCc1ccc(OC[C@]23CCCN[C@@H]2CCSCCC3)cc1	0.000
OCCc1ccc(OC[C@]23CCCN[C@H]2CCSCCC3)cc1	0.063